**Isomers (calculated, gas phase, 298.15 K)**

C8H11NO2 (±0.02 eV):

{"isomer": "C=CCC(=O)/N=C/CC(C)=O", "enthalpy_above_the_lowest_of_these_ev": 0.000}
{"isomer": "CC#C[C@@H]1C(=O)OC[C@H]1CN", "enthalpy_above_the_lowest_of_these_ev": 0.423}
{"isomer": "C#CN1CC[C@@H](OC(C)=O)C1", "enthalpy_above_the_lowest_of_these_ev": 0.831}
{"isomer": "COC[N@@]1C[C@@H]1c1ccco1", "enthalpy_above_the_lowest_of_these_ev": 1.456}
{"isomer": "C#CC/N=C(\\C[C@@H]1CO1)OC", "enthalpy_above_the_lowest_of_these_ev": 2.677}

C10H10FNO2 (±0.01 eV):

{"isomer": "NCC(=O)/C=C(\\O)c1ccc(F)cc1", "enthalpy_above_the_lowest_of_these_ev": 0.000}
{"isomer": "NCC(=O)/C=C(/O)c1ccc(F)cc1", "enthalpy_above_the_lowest_of_these_ev": 0.570}

C13H13F2N3O3 (±0.04 eV):

{"isomer": "O=C(Oc1coc2ncncc12)[C@@H]1C[C@@H](C(F)F)CCN1", "enthalpy_above_the_lowest_of_these_ev": 0.000}
{"isomer": "C#C[C@@H](c1ccccn1)[C@H]1CO[C@@]1(/C=N/O)N(O)C(F)F", "enthalpy_above_the_lowest_of_these_ev": 5.469}

C9H16O3 (±0.01 eV):

{"isomer": "CC(C)(C)[C@@H]1C[C@H](C(=O)O)CO1", "enthalpy_above_the_lowest_of_these_ev": 0.000}
{"isomer": "CC(C)(C)[C@@H]1C[C@@H](C(=O)O)CO1", "enthalpy_above_the_lowest_of_these_ev": 0.013}